**Bonds broken and formed (calculated, gas phase, 298.15 K, bond dissociation enthalpies in kJ/mol, ±2 kJ/mol)**

C=CC1CCCC1C(F)(F)F + hydrogen sulfide, S → C=CC1CCCC1S + fluoroform, FC(F)F; broken C-C in C=CC1CCCC1C(F)(F)F 411.2, S-H in hydrogen sulfide, S 380.5; formed C-S in C=CC1CCCC1S 305.1, C-H in fluoroform, FC(F)F 446.1; ΔH 791.7 - 751.2 = 40.5 kJ/mol